## Enthalpies of isomers, computed (isolated molecules, 298.15 K)

### C8H13O3P (±0.5 kcal/mol)

isomer: enthalpy above the lowest of these (kcal/mol)
CP(C)[C@@H]1CC[C@H](C(=O)O)C1=O: 0.0
CC(=O)CC(=O)CC(=O)P(C)C: 21.3
CP(C)C(=O)CCC(=O)[C@@H]1CO1: 49.7

### C12H16N2OS (±0.3 kcal/mol)

CC(=O)N[C@@H](c1ccccn1)[C@H]1CCCS1: 0.0
CC(=O)N[C@@H](c1ccccn1)[C@@H]1CCCS1: 0.1

### C7H9NS (±0.19 kcal/mol)

C=C[C@@H](C)S/C=C\C#N: 0.0
C=C[C@@H](C)S/C=C/C#N: 0.1

### C7H5NO (±0.19 kcal/mol)

C#C/C=N/C(=O)CC#C: 0.0
C#C/C=N\C(=O)CC#C: 0.1

### C7H14N2O (±0.2 kcal/mol)

O/N=C/N1CCCCCC1: 0.0
O/N=C\N1CCCCCC1: 2.5

### C10H18N2O2 (±0.2 kcal/mol)

CO/C(=N/O)[C@@H]1C[C@H]2[C@H](C)CN[C@H]2C1: 0.0
CO/C(=N/O)[C@@H]1C[C@H]2[C@H](C)CN[C@@H]2C1: 11.1
CO/C(=N/O)[C@@H]1C[C@@H]2[C@H](C)CN[C@H]2C1: 12.1
CO/C(=N/O)[C@@H]1C[C@H]2[C@@H](C)CN[C@@H]2C1: 12.3

### C11H16 (±0.5 kcal/mol)

C=C(C)/C=C/[C@@H]1C[C@H]1C1CC1: 0.0
C#C/C=C\[C@@H]1C[C@H]1C(C)(C)C: 3.5
C=CC[C@@H]1C[C@H]1/C=C\C1CC1: 5.2
C#C[C@@H]1C[C@@H]1/C=C/C(C)(C)C: 6.1

### C6H10O2S (±0.19 kcal/mol)

C=C(/C=C/[S@@](C)=O)CO: 0.0
C=C(/C=C\[S@@](C)=O)CO: 3.5